Proton affinities, computed (gas phase, 298.15 K, from a machine-learned potential, ±1.8 kJ/mol)

C#CCCP[Si](C)(C)C

| ion formed | atom | proton affinity (kJ/mol) |
| --- | --- | --- |
| C#CCC[PH2+][Si](C)(C)C | P | 944 |

C#CCPC

| ion formed | atom | proton affinity (kJ/mol) |
| --- | --- | --- |
| C#CC[PH2+]C | P | 894 |

C#CCPC(C)C

| ion formed | atom | proton affinity (kJ/mol) |
| --- | --- | --- |
| C#CC[PH2+]C(C)C | P | 910 |